Effects of one substituent (computed, isolated molecules, 298.15 K, ±2 kJ/mol)

Bond dissociation enthalpy:

substituent: molecule, product, bond dissociation enthalpy (kJ/mol)
H: CS(=O)(=O)COC(=O)CO, CS(=O)(=O)[CH]OC(=O)CO + [H], 417
methylthio: CSC(O)C(=O)OCS(C)(=O)=O, CSC(O)C(=O)O[CH]S(C)(=O)=O + [H], 417
hydroxymethyl: CS(=O)(=O)COC(=O)C(O)CO, CS(=O)(=O)[CH]OC(=O)C(O)CO + [H], 417
methyl: CC(O)C(=O)OCS(C)(=O)=O, CC(O)C(=O)O[CH]S(C)(=O)=O + [H], 417
isopropyl: CC(C)C(O)C(=O)OCS(C)(=O)=O, CC(C)C(O)C(=O)O[CH]S(C)(=O)=O + [H], 418
trifluoromethyl: CS(=O)(=O)COC(=O)C(O)C(F)(F)F, CS(=O)(=O)[CH]OC(=O)C(O)C(F)(F)F + [H], 418
ethyl: CCC(O)C(=O)OCS(C)(=O)=O, CCC(O)C(=O)O[CH]S(C)(=O)=O + [H], 419
tert-butyl: CC(C)(C)C(O)C(=O)OCS(C)(=O)=O, CC(C)(C)C(O)C(=O)O[CH]S(C)(=O)=O + [H], 419
benzyl: CS(=O)(=O)COC(=O)C(O)Cc1ccccc1, CS(=O)(=O)[CH]OC(=O)C(O)Cc1ccccc1 + [H], 419
chloro: CS(=O)(=O)COC(=O)C(O)Cl, CS(=O)(=O)[CH]OC(=O)C(O)Cl + [H], 419
methoxy: COC(O)C(=O)OCS(C)(=O)=O, COC(O)C(=O)O[CH]S(C)(=O)=O + [H], 419
hydroxy: CS(=O)(=O)COC(=O)C(O)O, CS(=O)(=O)[CH]OC(=O)C(O)O + [H], 420
ethynyl: C#CC(O)C(=O)OCS(C)(=O)=O, C#CC(O)C(=O)O[CH]S(C)(=O)=O + [H], 421
fluoro: CS(=O)(=O)COC(=O)C(O)F, CS(=O)(=O)[CH]OC(=O)C(O)F + [H], 421
acetoxy: CC(=O)OC(O)C(=O)OCS(C)(=O)=O, CC(=O)OC(O)C(=O)O[CH]S(C)(=O)=O + [H], 421
amino: CS(=O)(=O)COC(=O)C(N)O, CS(=O)(=O)[CH]OC(=O)C(N)O + [H], 421
phenyl: CS(=O)(=O)COC(=O)C(O)c1ccccc1, CS(=O)(=O)[CH]OC(=O)C(O)c1ccccc1 + [H], 422
cyclopropyl: CS(=O)(=O)COC(=O)C(O)C1CC1, CS(=O)(=O)[CH]OC(=O)C(O)C1CC1 + [H], 422
aminomethyl: CS(=O)(=O)COC(=O)C(O)CN, CS(=O)(=O)[CH]OC(=O)C(O)CN + [H], 422
bromo: CS(=O)(=O)COC(=O)C(O)Br, CS(=O)(=O)[CH]OC(=O)C(O)Br + [H], 422
acetyl: CC(=O)C(O)C(=O)OCS(C)(=O)=O, CC(=O)C(O)C(=O)O[CH]S(C)(=O)=O + [H], 423
mercapto: CS(=O)(=O)COC(=O)C(O)S, CS(=O)(=O)[CH]OC(=O)C(O)S + [H], 424
formyl: CS(=O)(=O)COC(=O)C(O)C=O, CS(=O)(=O)[CH]OC(=O)C(O)C=O + [H], 424
dimethylamino: CN(C)C(O)C(=O)OCS(C)(=O)=O, CN(C)C(O)C(=O)O[CH]S(C)(=O)=O + [H], 424
vinyl: C=CC(O)C(=O)OCS(C)(=O)=O, C=CC(O)C(=O)O[CH]S(C)(=O)=O + [H], 424
nitro: CS(=O)(=O)COC(=O)C(O)[N+](=O)[O-], CS(=O)(=O)[CH]OC(=O)C(O)[N+](=O)[O-] + [H], 425
carbamoyl: CS(=O)(=O)COC(=O)C(O)C(N)=O, CS(=O)(=O)[CH]OC(=O)C(O)C(N)=O + [H], 425
methoxycarbonyl: COC(=O)C(O)C(=O)OCS(C)(=O)=O, COC(=O)C(O)C(=O)O[CH]S(C)(=O)=O + [H], 426
methylsulfonyl: CS(=O)(=O)COC(=O)C(O)S(C)(=O)=O, CS(=O)(=O)[CH]OC(=O)C(O)S(C)(=O)=O + [H], 426
acetamido: CC(=O)NC(O)C(=O)OCS(C)(=O)=O, CC(=O)NC(O)C(=O)O[CH]S(C)(=O)=O + [H], 426
cyano: CS(=O)(=O)COC(=O)C(O)C#N, CS(=O)(=O)[CH]OC(=O)C(O)C#N + [H], 429
carboxy: CS(=O)(=O)COC(=O)C(O)C(=O)O, CS(=O)(=O)[CH]OC(=O)C(O)C(=O)O + [H], 431

acetoxy: CC(=O)OCOC(=O)c1cccc(OC(C)=O)c1, CC(=O)OCO[C]=O + CC(=O)Oc1c[c]ccc1, 448
methylsulfonyl: CC(=O)OCOC(=O)c1cccc(S(C)(=O)=O)c1, CC(=O)OCO[C]=O + CS(=O)(=O)c1c[c]ccc1, 450
nitro: CC(=O)OCOC(=O)c1cccc([N+](=O)[O-])c1, CC(=O)OCO[C]=O + O=[N+]([O-])c1c[c]ccc1, 450
bromo: CC(=O)OCOC(=O)c1cccc(Br)c1, CC(=O)OCO[C]=O + Brc1c[c]ccc1, 450
cyano: CC(=O)OCOC(=O)c1cccc(C#N)c1, CC(=O)OCO[C]=O + N#Cc1c[c]ccc1, 450
chloro: CC(=O)OCOC(=O)c1cccc(Cl)c1, CC(=O)OCO[C]=O + Clc1c[c]ccc1, 450
fluoro: CC(=O)OCOC(=O)c1cccc(F)c1, CC(=O)OCO[C]=O + Fc1c[c]ccc1, 451
trifluoromethyl: CC(=O)OCOC(=O)c1cccc(C(F)(F)F)c1, CC(=O)OCO[C]=O + FC(F)(F)c1c[c]ccc1, 451
ethynyl: C#Cc1cccc(C(=O)OCOC(C)=O)c1, C#Cc1c[c]ccc1 + CC(=O)OCO[C]=O, 451
formyl: CC(=O)OCOC(=O)c1cccc(C=O)c1, CC(=O)OCO[C]=O + O=Cc1c[c]ccc1, 451
mercapto: CC(=O)OCOC(=O)c1cccc(S)c1, CC(=O)OCO[C]=O + Sc1c[c]ccc1, 451
carboxy: CC(=O)OCOC(=O)c1cccc(C(=O)O)c1, CC(=O)OCO[C]=O + O=C(O)c1c[c]ccc1, 451
methoxycarbonyl: COC(=O)c1cccc(C(=O)OCOC(C)=O)c1, COC(=O)c1c[c]ccc1 + CC(=O)OCO[C]=O, 452
hydroxymethyl: CC(=O)OCOC(=O)c1cccc(CO)c1, CC(=O)OCO[C]=O + OCc1c[c]ccc1, 452
vinyl: C=Cc1cccc(C(=O)OCOC(C)=O)c1, C=Cc1c[c]ccc1 + CC(=O)OCO[C]=O, 452
H: CC(=O)OCOC(=O)c1ccccc1, CC(=O)OCO[C]=O + [c]1ccccc1, 452
methyl: CC(=O)OCOC(=O)c1cccc(C)c1, CC(=O)OCO[C]=O + Cc1c[c]ccc1, 452
acetyl: CC(=O)OCOC(=O)c1cccc(C(C)=O)c1, CC(=O)OCO[C]=O + CC(=O)c1c[c]ccc1, 453
cyclopropyl: CC(=O)OCOC(=O)c1cccc(C2CC2)c1, CC(=O)OCO[C]=O + [c]1cccc(C2CC2)c1, 453
ethyl: CCc1cccc(C(=O)OCOC(C)=O)c1, CCc1c[c]ccc1 + CC(=O)OCO[C]=O, 453
amino: CC(=O)OCOC(=O)c1cccc(N)c1, CC(=O)OCO[C]=O + Nc1c[c]ccc1, 453
hydroxy: CC(=O)OCOC(=O)c1cccc(O)c1, CC(=O)OCO[C]=O + Oc1c[c]ccc1, 453
methoxy: COc1cccc(C(=O)OCOC(C)=O)c1, COc1c[c]ccc1 + CC(=O)OCO[C]=O, 453
methylthio: CSc1cccc(C(=O)OCOC(C)=O)c1, CSc1c[c]ccc1 + CC(=O)OCO[C]=O, 453
isopropyl: CC(=O)OCOC(=O)c1cccc(C(C)C)c1, CC(=O)OCO[C]=O + CC(C)c1c[c]ccc1, 453
tert-butyl: CC(=O)OCOC(=O)c1cccc(C(C)(C)C)c1, CC(=O)OCO[C]=O + CC(C)(C)c1c[c]ccc1, 453
aminomethyl: CC(=O)OCOC(=O)c1cccc(CN)c1, CC(=O)OCO[C]=O + NCc1c[c]ccc1, 453
dimethylamino: CC(=O)OCOC(=O)c1cccc(N(C)C)c1, CC(=O)OCO[C]=O + CN(C)c1c[c]ccc1, 453
acetamido: CC(=O)Nc1cccc(C(=O)OCOC(C)=O)c1, CC(=O)Nc1c[c]ccc1 + CC(=O)OCO[C]=O, 454
carbamoyl: CC(=O)OCOC(=O)c1cccc(C(N)=O)c1, CC(=O)OCO[C]=O + NC(=O)c1c[c]ccc1, 454

Proton affinity:

substituent: molecule, product, proton affinity (kJ/mol)
cyano: N#Cc1nccc(-c2ccccc2)n1, N#Cc1nccc(-c2ccccc2)[nH+]1, 872
nitro: O=[N+]([O-])c1nccc(-c2ccccc2)n1, O=[N+]([O-])c1nccc(-c2ccccc2)[nH+]1, 879
fluoro: Fc1nccc(-c2ccccc2)n1, Fc1nccc(-c2ccccc2)[nH+]1, 887
trifluoromethyl: FC(F)(F)c1nccc(-c2ccccc2)n1, FC(F)(F)c1nccc(-c2ccccc2)[nH+]1, 888
chloro: Clc1nccc(-c2ccccc2)n1, Clc1nccc(-c2ccccc2)[nH+]1, 904
bromo: Brc1nccc(-c2ccccc2)n1, Brc1nccc(-c2ccccc2)[nH+]1, 907
methylsulfonyl: CS(=O)(=O)c1nccc(-c2ccccc2)n1, CS(=O)(=O)c1nccc(-c2ccccc2)[nH+]1, 912
carboxy: O=C(O)c1nccc(-c2ccccc2)n1, O=C(O)c1nccc(-c2ccccc2)[nH+]1, 920
H: c1ccc(-c2ccncn2)cc1, c1ccc(-c2ccnc[nH+]2)cc1, 921
mercapto: Sc1nccc(-c2ccccc2)n1, Sc1nccc(-c2ccccc2)[nH+]1, 921
formyl: O=Cc1nccc(-c2ccccc2)n1, O=Cc1nccc(-c2ccccc2)[nH+]1, 922
ethynyl: C#Cc1nccc(-c2ccccc2)n1, C#Cc1nccc(-c2ccccc2)[nH+]1, 926
hydroxy: Oc1nccc(-c2ccccc2)n1, Oc1nccc(-c2ccccc2)[nH+]1, 928
acetoxy: CC(=O)Oc1nccc(-c2ccccc2)n1, CC(=O)Oc1nccc(-c2ccccc2)[nH+]1, 939
methyl: Cc1nccc(-c2ccccc2)n1, Cc1nccc(-c2ccccc2)[nH+]1, 940
vinyl: C=Cc1nccc(-c2ccccc2)n1, C=Cc1nccc(-c2ccccc2)[nH+]1, 941
methylthio: CSc1nccc(-c2ccccc2)n1, CSc1nccc(-c2ccccc2)[nH+]1, 941
amino: Nc1nccc(-c2ccccc2)n1, Nc1nccc(-c2ccccc2)[nH+]1, 941
ethyl: CCc1nccc(-c2ccccc2)n1, CCc1nccc(-c2ccccc2)[nH+]1, 944
methoxycarbonyl: COC(=O)c1nccc(-c2ccccc2)n1, COC(=O)c1nccc(-c2ccccc2)[nH+]1, 945
acetyl: CC(=O)c1nccc(-c2ccccc2)n1, CC(=O)c1nccc(-c2ccccc2)[nH+]1, 946
phenyl: c1ccc(-c2ccnc(-c3ccccc3)n2)cc1, c1ccc(-c2ccnc(-c3ccccc3)[nH+]2)cc1, 946
methoxy: COc1nccc(-c2ccccc2)n1, COc1nccc(-c2ccccc2)[nH+]1, 947
hydroxymethyl: OCc1nccc(-c2ccccc2)n1, OCc1nccc(-c2ccccc2)[nH+]1, 948
isopropyl: CC(C)c1nccc(-c2ccccc2)n1, CC(C)c1nccc(-c2ccccc2)[nH+]1, 950
carbamoyl: NC(=O)c1nccc(-c2ccccc2)n1, NC(=O)c1nccc(-c2ccccc2)[nH+]1, 952
cyclopropyl: c1ccc(-c2ccnc(C3CC3)n2)cc1, c1ccc(-c2ccnc(C3CC3)[nH+]2)cc1, 952
tert-butyl: CC(C)(C)c1nccc(-c2ccccc2)n1, CC(C)(C)c1nccc(-c2ccccc2)[nH+]1, 955
dimethylamino: CN(C)c1nccc(-c2ccccc2)n1, CN(C)c1nccc(-c2ccccc2)[nH+]1, 968
aminomethyl: NCc1nccc(-c2ccccc2)n1, NCc1nccc(-c2ccccc2)[nH+]1, 973
acetamido: CC(=O)Nc1nccc(-c2ccccc2)n1, CC(=O)Nc1nccc(-c2ccccc2)[nH+]1, 974